Deprotonation enthalpies, computed (gas phase, 298.15 K, machine-learned potential, ±0.02 eV)

**ON=C(OC12CCOC1CNC2)c1ccccc1**

ion formed,atom,deprotonation enthalpy (eV)
[O-]N=C(OC12CCOC1CNC2)c1ccccc1,O,15.180
ON=C(OC12CCOC1C[N-]C2)c1ccccc1,N,16.565

**NCc1ccnc(CO)c1**

ion formed,atom,deprotonation enthalpy (eV)
NCc1ccnc(C[O-])c1,O,15.991
[NH-]Cc1ccnc(CO)c1,N,16.512

**O=C(OCc1ccccc1)C(O)c1ccccc1**

ion formed,atom,deprotonation enthalpy (eV)
O=C(OCc1ccccc1)[C-](O)c1ccccc1,C,15.239
O=C(OCc1ccccc1)C([O-])c1ccccc1,O,15.737

**OCCO (ethylene glycol)**

ion formed,atom,deprotonation enthalpy (eV)
[O-]CCO,O,15.860

**COCC1C(=O)OCC1C**

ion formed,atom,deprotonation enthalpy (eV)
COC[C-]1C(=O)OCC1C,C,15.618

**CC(=O)Oc1ccc2ccc(C(C)C)nc2c1**

ion formed,atom,deprotonation enthalpy (eV)
[CH2-]C(=O)Oc1ccc2ccc(C(C)C)nc2c1,C,15.539

**C#CN1CCN([N+](=O)[O-])CC1**

ion formed,atom,deprotonation enthalpy (eV)
[C-]#CN1CCN([N+](=O)[O-])CC1,C,16.082

**FC1COC(S)(OCc2ccccc2)C1**

ion formed,atom,deprotonation enthalpy (eV)
FC1COC([S-])(OCc2ccccc2)C1,S,14.595

**CP(C)C1COCN1**

ion formed,atom,deprotonation enthalpy (eV)
CP(C)C1COC[N-]1,N,16.240

**C=C(C)C(Br)CS(C)(=O)=O**

ion formed,atom,deprotonation enthalpy (eV)
C=C(C)C(Br)CS([CH2-])(=O)=O,C,15.531

**NC(=O)c1cnc(F)cn1**

ion formed,atom,deprotonation enthalpy (eV)
[NH-]C(=O)c1cnc(F)cn1,N,15.313